Effects of one substituent (computed, gas phase, 298.15 K, ±2 kJ/mol)

Bond dissociation enthalpy

substituent    molecule                product                     bond dissociation enthalpy (kJ/mol)
vinyl          C=CC(N)C(=O)OCSC        C=C[CH]N + CSCO[C]=O        293.6
carboxy        CSCOC(=O)C(N)C(=O)O     CSCO[C]=O + N[CH]C(=O)O     300.8
ethynyl        C#CC(N)C(=O)OCSC        C#C[CH]N + CSCO[C]=O        303.9
cyano          CSCOC(=O)C(N)C#N        CSCO[C]=O + N#C[CH]N        307.7
phenyl         CSCOC(=O)C(N)c1ccccc1   CSCO[C]=O + N[CH]c1ccccc1   312.8
mercapto       CSCOC(=O)C(N)S          CSCO[C]=O + N[CH]S          345.8
dimethylamino  CSCOC(=O)C(N)N(C)C      CSCO[C]=O + CN(C)[CH]N      352.1
amino          CSCOC(=O)C(N)N          CSCO[C]=O + N[CH]N          357.4
methoxy        COC(N)C(=O)OCSC         CO[CH]N + CSCO[C]=O         357.5
cyclopropyl    CSCOC(=O)C(N)C1CC1      CSCO[C]=O + N[CH]C1CC1      358.2
tert-butyl     CSCOC(=O)C(N)C(C)(C)C   CSCO[C]=O + CC(C)(C)[CH]N   360.3
chloro         CSCOC(=O)C(N)Cl         CSCO[C]=O + N[CH]Cl         361.7
benzyl         CSCOC(=O)C(N)Cc1ccccc1  CSCO[C]=O + N[CH]Cc1ccccc1  361.9
H              CSCOC(=O)CN             CSCO[C]=O + [CH2]N          361.9
isopropyl      CSCOC(=O)C(N)C(C)C      CSCO[C]=O + CC(C)[CH]N      361.9
methyl         CSCOC(=O)C(C)N          CSCO[C]=O + C[CH]N          362.3
hydroxymethyl  CSCOC(=O)C(N)CO         CSCO[C]=O + N[CH]CO         369.9
bromo          CSCOC(=O)C(N)Br         CSCO[C]=O + N[CH]Br         370.3
hydroxy        CSCOC(=O)C(N)O          CSCO[C]=O + N[CH]O          371.0
fluoro         CSCOC(=O)C(N)F          CSCO[C]=O + N[CH]F          374.6

substituent      molecule                          product                                   bond dissociation enthalpy (kJ/mol)
aminomethyl      C#CC(CN)NC(=O)c1ccccc1            C#CC(CN)NC(=O)c1c[c]ccc1 + [H]            471.6
cyclopropyl      C#CC(NC(=O)c1ccccc1)C1CC1         C#CC(NC(=O)c1c[c]ccc1)C1CC1 + [H]         471.8
tert-butyl       C#CC(NC(=O)c1ccccc1)C(C)(C)C      C#CC(NC(=O)c1c[c]ccc1)C(C)(C)C + [H]      471.9
ethyl            C#CC(CC)NC(=O)c1ccccc1            C#CC(CC)NC(=O)c1c[c]ccc1 + [H]            471.9
phenyl           C#CC(NC(=O)c1ccccc1)c1ccccc1      C#CC(NC(=O)c1c[c]ccc1)c1ccccc1 + [H]      472.0
acetyl           C#CC(NC(=O)c1ccccc1)C(C)=O        C#CC(NC(=O)c1c[c]ccc1)C(C)=O + [H]        472.0
methyl           C#CC(C)NC(=O)c1ccccc1             C#CC(C)NC(=O)c1c[c]ccc1 + [H]             472.0
acetamido        C#CC(NC(C)=O)NC(=O)c1ccccc1       C#CC(NC(C)=O)NC(=O)c1c[c]ccc1 + [H]       472.2
formyl           C#CC(C=O)NC(=O)c1ccccc1           C#CC(C=O)NC(=O)c1c[c]ccc1 + [H]           472.2
acetoxy          C#CC(NC(=O)c1ccccc1)OC(C)=O       C#CC(NC(=O)c1c[c]ccc1)OC(C)=O + [H]       472.3
vinyl            C#CC(C=C)NC(=O)c1ccccc1           C#CC(C=C)NC(=O)c1c[c]ccc1 + [H]           472.3
methylthio       C#CC(NC(=O)c1ccccc1)SC            C#CC(NC(=O)c1c[c]ccc1)SC + [H]            472.3
ethynyl          C#CC(C#C)NC(=O)c1ccccc1           C#CC(C#C)NC(=O)c1c[c]ccc1 + [H]           472.3
methoxycarbonyl  C#CC(NC(=O)c1ccccc1)C(=O)OC       C#CC(NC(=O)c1c[c]ccc1)C(=O)OC + [H]       472.5
amino            C#CC(N)NC(=O)c1ccccc1             C#CC(N)NC(=O)c1c[c]ccc1 + [H]             472.5
hydroxy          C#CC(O)NC(=O)c1ccccc1             C#CC(O)NC(=O)c1c[c]ccc1 + [H]             472.6
trifluoromethyl  C#CC(NC(=O)c1ccccc1)C(F)(F)F      C#CC(NC(=O)c1c[c]ccc1)C(F)(F)F + [H]      472.9
cyano            C#CC(C#N)NC(=O)c1ccccc1           C#CC(C#N)NC(=O)c1c[c]ccc1 + [H]           473.1
nitro            C#CC(NC(=O)c1ccccc1)[N+](=O)[O-]  C#CC(NC(=O)c1c[c]ccc1)[N+](=O)[O-] + [H]  473.5
carbamoyl        C#CC(NC(=O)c1ccccc1)C(N)=O        C#CC(NC(=O)c1c[c]ccc1)C(N)=O + [H]        474.6

Hydrolysis of the C(=O)-O bond with O

substituent      molecule                    product                         reaction enthalpy (kJ/mol)
carbamoyl        N#CCOC(=O)C(O)C(N)=O        N#CCO + NC(=O)C(O)C(=O)O        -9.3
carboxy          N#CCOC(=O)C(O)C(=O)O        N#CCO + O=C(O)C(O)C(=O)O        -6.3
formyl           N#CCOC(=O)C(O)C=O           N#CCO + O=CC(O)C(=O)O           -1.9
acetyl           CC(=O)C(O)C(=O)OCC#N        CC(=O)C(O)C(=O)O + N#CCO        -0.8
dimethylamino    CN(C)C(O)C(=O)OCC#N         CN(C)C(O)C(=O)O + N#CCO         0.3
aminomethyl      N#CCOC(=O)C(O)CN            N#CCO + NCC(O)C(=O)O            3.5
methylsulfonyl   CS(=O)(=O)C(O)C(=O)OCC#N    CS(=O)(=O)C(O)C(=O)O + N#CCO    4.4
cyano            N#CCOC(=O)C(O)C#N           N#CC(O)C(=O)O + N#CCO           5.0
nitro            N#CCOC(=O)C(O)[N+](=O)[O-]  N#CCO + O=C(O)C(O)[N+](=O)[O-]  5.3
trifluoromethyl  N#CCOC(=O)C(O)C(F)(F)F      N#CCO + O=C(O)C(O)C(F)(F)F      5.8
fluoro           N#CCOC(=O)C(O)F             N#CCO + O=C(O)C(O)F             5.9
H                N#CCOC(=O)CO                N#CCO + O=C(O)CO                6.1
mercapto         N#CCOC(=O)C(O)S             N#CCO + O=C(O)C(O)S             6.7
ethynyl          C#CC(O)C(=O)OCC#N           C#CC(O)C(=O)O + N#CCO           6.8
ethyl            CCC(O)C(=O)OCC#N            CCC(O)C(=O)O + N#CCO            7.3
methyl           CC(O)C(=O)OCC#N             CC(O)C(=O)O + N#CCO             7.5
methoxy          COC(O)C(=O)OCC#N            COC(O)C(=O)O + N#CCO            7.9
hydroxymethyl    N#CCOC(=O)C(O)CO            N#CCO + O=C(O)C(O)CO            8.3
isopropyl        CC(C)C(O)C(=O)OCC#N         CC(C)C(O)C(=O)O + N#CCO         9.2
tert-butyl       CC(C)(C)C(O)C(=O)OCC#N      CC(C)(C)C(O)C(=O)O + N#CCO      10.5